**Geometry (calculated, gas phase, Å, at the energy minimum)**

40
C13H19N3O2S3
H -0.42 -4.07 1.41
H 0.08 1.40 -3.42
C -1.63 -0.62 1.64
H -0.99 1.92 0.27
O -1.95 0.24 -1.22
C 0.56 0.04 -1.82
H 0.96 0.66 1.49
C 2.89 0.07 -2.48
H 0.19 3.35 2.71
H -0.91 -3.73 -2.60
C -1.05 2.56 1.14
C 0.58 1.42 -2.46
N -0.63 -4.34 -0.62
H 3.58 -0.18 -3.28
H 1.78 -1.76 -2.07
H -2.55 -0.65 1.06
C -0.94 -2.14 -1.03
C 0.79 1.31 2.35
H 3.40 -0.04 -1.53
H 0.12 2.17 -1.83
H 1.76 1.44 2.84
N -0.58 -3.61 0.53
C 0.29 2.67 1.86
C -0.77 -2.29 0.34
S -2.36 1.94 2.23
C -1.56 0.39 2.75
C -0.83 -3.44 -1.56
C -0.16 0.62 3.32
H 0.25 -0.35 3.61
H 1.31 -0.94 -3.57
S 2.35 1.80 -2.68
O -1.34 -1.01 -3.29
H -2.23 0.02 3.53
N -0.65 -1.40 1.40
H 1.02 3.10 1.18
H -0.27 1.22 4.22
C 1.62 -0.78 -2.54
H 0.78 0.11 -0.75
S -1.08 -0.66 -1.93
H -1.40 3.54 0.81
SMILES: O=S(=O)(c1cn[nH]c1/N=C/[C@H]1CCCCS1)[C@H]1CCSC1